Computed geometry (gas phase, Å, at the energy minimum):

39
C14H19N3OS2
O 0.43 -0.38 -3.37
C -0.27 1.54 0.48
N -0.15 -0.25 -1.16
H 1.73 2.48 -1.53
H 0.74 -0.81 3.81
H -0.37 -0.34 1.53
H -1.88 3.71 -0.38
H 0.20 2.51 0.66
H 1.64 0.49 4.59
C 0.13 1.16 -0.96
H 2.89 -1.04 2.71
H -0.18 -2.70 -4.37
H 1.71 -0.87 0.68
C -1.63 -3.87 -1.67
H 3.15 0.70 2.74
C -2.08 2.68 -0.67
C -1.27 -4.13 -3.01
H -0.65 1.19 3.40
S -0.95 2.21 -2.03
C 2.39 -0.08 2.61
C -0.63 -2.99 -3.43
H -1.46 -5.02 -3.59
C 1.61 1.45 -1.22
C 0.27 0.55 1.51
H 1.98 0.81 -2.02
N -1.24 -2.67 -1.28
C -0.07 -0.84 -2.37
C 0.33 1.11 2.93
S 2.66 1.28 0.27
H -2.13 2.14 1.43
H -3.10 2.60 -1.02
H -0.73 -0.74 -0.49
H -2.15 -4.51 -0.98
C -1.78 1.73 0.48
C 1.27 0.13 3.63
H 0.79 2.10 2.91
C 1.71 0.07 1.23
N -0.63 -2.14 -2.38
H -2.28 0.77 0.32

Structure: O=C(N[C@]12CS[C@H]3CCC[C@H]3[C@@H]1CCS2)n1cccn1

39
C14H19N3OS2
H -2.69 -2.06 -2.33
H -1.71 4.48 -0.43
H 1.19 0.90 -1.62
S -2.18 -2.40 0.01
H 4.15 0.42 -1.56
H 2.39 -1.77 -0.81
C 1.98 0.14 -1.62
H -0.67 -1.76 2.58
H 4.05 -0.66 0.53
C -2.82 3.88 1.42
O -2.33 -0.12 2.37
C -1.81 0.45 1.45
H -0.88 -0.49 -2.12
C 3.34 0.17 0.46
H 0.48 -2.80 -0.69
C -0.65 -1.47 0.44
N -2.06 1.84 1.22
H -0.05 -1.82 -2.90
H 2.13 -0.18 -2.65
C -2.85 2.63 2.00
N -1.53 2.50 0.17
H -3.34 2.23 2.86
C -1.99 3.74 0.29
C 3.27 0.72 -0.99
C 1.63 -1.00 -0.67
C -1.81 -2.41 -1.79
C 1.92 -0.35 0.67
H -3.33 4.76 1.77
H -1.61 -3.44 -2.09
H 3.25 1.81 -0.99
H -0.72 0.56 -0.22
C 0.27 -1.72 -0.76
H -0.01 -3.11 1.64
C -0.05 -2.03 1.73
H 1.28 0.51 0.81
S 1.68 -1.46 2.07
N -0.94 -0.05 0.55
C -0.59 -1.53 -2.00
H 3.62 0.92 1.19

Structure: O=C(N[C@]12CS[C@H]3CCC[C@@H]3[C@@H]1CCS2)n1cccn1

31
C11H18N2
H 4.82 -0.79 0.46
C -1.91 -0.86 0.08
H -1.05 1.35 2.58
H -1.56 2.57 0.47
H -1.79 1.71 -1.06
C -1.49 0.45 2.15
C 0.91 1.40 -0.30
C -1.27 0.42 0.63
H 0.40 2.27 -0.66
H 4.62 -0.42 -1.25
H -3.01 1.61 0.21
H -1.03 -0.41 2.61
N 0.86 -0.70 0.82
H 4.97 0.87 -0.12
H -1.81 -3.12 -1.44
H -2.56 0.45 2.37
H -0.70 -1.02 -1.69
C 2.17 -0.81 0.62
H 2.83 2.05 -1.01
H -1.47 -1.71 0.60
C 0.22 0.38 0.36
H 2.64 -1.70 1.02
C -1.76 -1.08 -1.42
H -2.26 -0.29 -1.98
C 2.95 0.14 -0.03
C 4.42 -0.06 -0.25
N -2.27 -2.35 -1.92
C -1.94 1.65 0.02
H -3.25 -2.44 -1.69
H -2.98 -0.85 0.33
C 2.28 1.27 -0.50

Structure: Cc1ccc(C(C)(C)CCN)nc1

28
C10H11NO4S2
H -2.81 -0.01 -0.71
H -1.55 2.22 -1.94
S -2.75 -2.36 0.88
H 0.73 3.27 -2.05
N -0.75 1.85 -1.46
C -0.75 0.71 -0.68
H 1.86 -0.75 0.96
C 1.34 1.60 -0.73
H -2.63 -3.34 -1.26
H 2.55 3.57 1.13
C -0.17 -1.45 0.94
O -4.01 -1.74 0.56
C -2.51 -3.70 -0.24
O 3.71 0.67 -0.45
C 3.10 2.63 1.12
C -1.47 -1.23 0.45
H 4.15 2.79 1.33
O -2.49 -2.85 2.20
S 3.02 1.93 -0.50
C -1.79 -0.16 -0.37
C 0.56 0.52 -0.21
H 0.00 -2.29 1.59
H -3.28 -4.43 -0.00
H 2.68 1.92 1.83
O 3.41 2.94 -1.43
C 0.50 2.39 -1.49
C 0.86 -0.58 0.61
H -1.52 -4.12 -0.09

Structure: CS(=O)(=O)c1ccc2c(S(C)(=O)=O)c[nH]c2c1